# Geometry and vibrations, computed (isolated molecules, Å, at the energy minimum)

## NCc1c[nH]nc1CS[C@]1(C#C[C@H]2C[C@@H]3CC[C@H]3N2)CCCN1, C17H25N5S

48
NCc1c[nH]nc1CS[C@]1(C#C[C@H]2C[C@@H]3CC[C@H]3N2)CCCN1
N 1.554 -1.796 -0.574
C 2.400 -1.865 0.630
C 1.743 -1.166 1.774
C 0.780 -1.671 2.619
N 0.422 -0.665 3.442
N 1.081 0.480 3.196
C 1.885 0.184 2.178
C 2.761 1.246 1.613
S 2.438 1.645 -0.128
C 0.734 2.349 -0.020
C -0.262 1.294 0.132
C -1.113 0.436 0.170
C -2.135 -0.608 0.149
C -2.925 -0.614 -1.248
C -2.339 -1.873 -1.841
C -2.763 -3.153 -2.610
C -1.900 -3.931 -1.553
C -2.232 -2.745 -0.622
N -1.525 -1.970 0.387
C 0.537 3.159 -1.318
C 1.189 4.509 -1.008
C 1.234 4.578 0.538
N 0.682 3.320 1.059
H 2.018 -2.274 -1.338
H 1.482 -0.820 -0.847
H 2.541 -2.918 0.876
H 3.394 -1.434 0.469
H 0.310 -2.637 2.665
H -0.265 -0.685 4.171
H 2.640 2.154 2.199
H 3.811 0.949 1.621
H -2.851 -0.414 0.948
H -2.743 0.309 -1.793
H -3.993 -0.713 -1.056
H -1.310 -1.661 -2.153
H -3.821 -3.383 -2.493
H -2.480 -3.235 -3.656
H -0.852 -3.937 -1.847
H -2.217 -4.928 -1.256
H -3.249 -2.926 -0.251
H -0.545 -1.918 0.109
H 0.959 2.658 -2.189
H -0.538 3.263 -1.474
H 2.196 4.555 -1.417
H 0.617 5.330 -1.435
H 0.664 5.414 0.939
H 2.263 4.684 0.877
H -0.277 3.422 1.362

Vibrational wavenumbers, cm⁻¹: 19, 31, 36, 47, 56, 69, 75, 84, 99, 120, 142, 158, 171, 192, 205, 250, 260, 273, 311, 319, 332, 361, 382, 388, 398, 464, 480, 505, 509, 514, 548, 554, 619, 629, 659, 670, 674, 696, 704, 710, 747, 773, 778, 787, 807, 822, 829, 878, 880, 889, 899, 912, 927, 935, 945, 954, 958, 993, 1010, 1013, 1043, 1050, 1053, 1061, 1088, 1090, 1110, 1123, 1126, 1139, 1151, 1170, 1173, 1199, 1208, 1211, 1217, 1226, 1232, 1237, 1239, 1248, 1261, 1272, 1276, 1284, 1299, 1315, 1317, 1321, 1326, 1338, 1343, 1370, 1410, 1415, 1420, 1430, 1443, 1444, 1487, 1488, 1489, 1500, 1501, 1502, 1509, 1513, 1522, 1526, 1614, 1655, 2295, 2990, 2998, 3016, 3054, 3055, 3057, 3058, 3066, 3070, 3073, 3076, 3076, 3101, 3109, 3125, 3129, 3131, 3132, 3143, 3271, 3406, 3458, 3545, 3548, 3692
Zero-point energy: 1083 kJ/mol
Entropy at 298.15 K (vibrations below 60 cm^-1 counted as 60): 652.8 J/(mol K)
Rotational constants (GHz): 0.356, 0.183, 0.150

## NCc1c[nH]nc1CS[C@]1(C#C[C@H]2C[C@@H]3CC[C@@H]3N2)CCCN1, C17H25N5S

48
NCc1c[nH]nc1CS[C@]1(C#C[C@H]2C[C@@H]3CC[C@@H]3N2)CCCN1
N 3.321 -2.112 -4.206
C 3.207 -1.522 -2.873
C 1.783 -1.547 -2.421
C 0.661 -1.658 -3.209
N -0.403 -1.622 -2.373
N -0.051 -1.497 -1.081
C 1.281 -1.450 -1.101
C 2.048 -1.291 0.166
S 3.080 0.203 0.225
C 1.840 1.542 0.094
C 0.654 1.201 0.884
C -0.321 0.819 1.486
C -1.504 0.216 2.088
C -2.839 0.738 1.515
C -3.813 -0.387 1.830
C -4.249 -0.506 3.310
C -3.346 -1.752 3.485
C -2.894 -1.649 2.010
N -1.507 -1.237 1.842
C 1.456 1.918 -1.343
C 1.036 3.391 -1.219
C 1.678 3.876 0.098
N 2.526 2.754 0.525
H 4.269 -2.020 -4.546
H 3.122 -3.104 -4.161
H 3.829 -2.013 -2.117
H 3.557 -0.490 -2.928
H 0.555 -1.757 -4.274
H -1.373 -1.697 -2.610
H 2.772 -2.099 0.284
H 1.370 -1.310 1.017
H -1.490 0.381 3.169
H -3.131 1.696 1.945
H -2.725 0.860 0.436
H -4.620 -0.464 1.104
H -5.311 -0.698 3.445
H -3.974 0.351 3.926
H -3.883 -2.667 3.723
H -2.522 -1.638 4.187
H -3.102 -2.522 1.397
H -1.213 -1.389 0.879
H 2.347 1.816 -1.959
H 0.676 1.271 -1.737
H 1.379 3.969 -2.073
H -0.046 3.485 -1.166
H 2.290 4.766 -0.033
H 0.899 4.097 0.832
H 2.677 2.744 1.526

Vibrational wavenumbers, cm⁻¹: 22, 32, 34, 45, 47, 50, 73, 81, 97, 107, 109, 129, 133, 177, 201, 218, 236, 254, 303, 320, 328, 346, 381, 389, 416, 446, 481, 486, 505, 531, 553, 571, 629, 634, 656, 664, 690, 712, 744, 760, 761, 782, 800, 831, 836, 842, 863, 866, 873, 889, 899, 919, 925, 935, 957, 959, 969, 977, 996, 1002, 1013, 1022, 1057, 1059, 1078, 1097, 1105, 1108, 1130, 1133, 1141, 1158, 1168, 1183, 1185, 1199, 1206, 1218, 1227, 1232, 1252, 1258, 1261, 1270, 1276, 1280, 1297, 1305, 1310, 1313, 1324, 1330, 1336, 1356, 1360, 1383, 1414, 1424, 1443, 1456, 1477, 1483, 1484, 1489, 1499, 1505, 1510, 1513, 1523, 1533, 1616, 1659, 2298, 2989, 3013, 3028, 3045, 3052, 3056, 3065, 3068, 3072, 3078, 3091, 3092, 3102, 3105, 3113, 3120, 3121, 3132, 3139, 3276, 3449, 3501, 3538, 3590, 3692
Zero-point energy: 1082 kJ/mol
Entropy at 298.15 K (vibrations below 60 cm^-1 counted as 60): 665.2 J/(mol K)
Rotational constants (GHz): 0.331, 0.163, 0.129

## NCc1cc(Br)c(/C=N/O)c(C(=O)Oc2ccnc3nc[nH]c23)n1, C14H11BrN6O3

35
NCc1cc(Br)c(/C=N/O)c(C(=O)Oc2ccnc3nc[nH]c23)n1
N 1.014 4.303 -3.878
C 0.090 3.768 -2.888
C 0.421 2.346 -2.513
C 1.268 1.560 -3.285
C 1.492 0.252 -2.888
Br 2.618 -0.821 -3.954
C 0.889 -0.264 -1.741
C 1.097 -1.644 -1.300
N 0.224 -2.180 -0.538
O 0.591 -3.463 -0.166
C 0.067 0.636 -1.039
C -0.644 0.230 0.223
O -1.832 0.116 0.324
O 0.243 0.074 1.231
C -0.165 -0.498 2.423
C 0.451 -0.059 3.580
C 0.167 -0.684 4.801
N -0.675 -1.701 4.958
C -1.272 -2.108 3.839
N -2.190 -3.141 3.757
C -2.511 -3.193 2.496
N -1.841 -2.295 1.705
C -1.059 -1.553 2.557
N -0.170 1.888 -1.404
H 0.617 5.116 -4.325
H 1.875 4.599 -3.439
H -0.913 3.765 -3.319
H 0.028 4.341 -1.960
H 1.719 1.969 -4.175
H 1.982 -2.187 -1.612
H -0.093 -3.704 0.468
H 1.158 0.755 3.528
H 0.661 -0.332 5.696
H -3.228 -3.877 2.072
H -2.079 -2.015 0.768

Vibrational wavenumbers, cm⁻¹: 19, 33, 42, 53, 61, 96, 106, 126, 127, 148, 157, 163, 200, 218, 226, 228, 240, 276, 289, 302, 322, 348, 386, 424, 463, 483, 500, 514, 522, 536, 573, 585, 603, 609, 624, 652, 665, 709, 742, 765, 796, 800, 832, 842, 857, 872, 880, 890, 917, 946, 950, 953, 971, 987, 1022, 1046, 1088, 1099, 1116, 1132, 1181, 1187, 1227, 1230, 1264, 1279, 1290, 1302, 1306, 1326, 1347, 1372, 1394, 1398, 1424, 1432, 1445, 1489, 1496, 1534, 1542, 1580, 1617, 1620, 1668, 1673, 1680, 1816, 3028, 3077, 3156, 3182, 3218, 3229, 3250, 3518, 3608, 3630, 3785
Zero-point energy: 658 kJ/mol
Entropy at 298.15 K (vibrations below 60 cm^-1 counted as 60): 634.7 J/(mol K)
Rotational constants (GHz): 0.361, 0.108, 0.092